Computed bonds broken and formed (isolated molecules, 298.15 K, bond dissociation enthalpies in kcal/mol, from a machine-learned potential, ±0.5 kcal/mol)

O=Cc1ccccc1Cl + O -> O=C(O)c1ccccc1Cl + [H][H]
Broken: C-H in O=Cc1ccccc1Cl 91.3, O-H in O 118.6
Formed: C-O in O=C(O)c1ccccc1Cl 106.3, H-H in [H][H] 104.1
ΔH = 209.9 - 210.4 = -0.5 kcal/mol